Enthalpies of isomers (computed, gas phase, 298.15 K, ±1.3 kJ/mol)

C16H26N6O2

isomer,enthalpy above the lowest of these (kJ/mol)
CC(=O)N(C)[C@@H]1NC[C@@H](CNc2cnccn2)[C@@]2(O)CCC[C@H]2N1,17
CC(=O)N(C)[C@@H]1NC[C@@H](CNc2cnccn2)[C@@]2(O)CCC[C@@H]2N1,12
CC(=O)N(C)[C@@H]1NC[C@@H](CNc2cnccn2)[C@]2(O)CCC[C@H]2N1,3
CC(=O)N(C)[C@@H]1NC[C@@H](CNc2cnccn2)[C@]2(O)CCC[C@@H]2N1,0

C15H14ClF3S

isomer,enthalpy above the lowest of these (kJ/mol)
FC(F)(F)[C@@H]1CC[C@@](C#Cc2ccccc2)(CCl)CS1,1
FC(F)(F)[C@@H]1CC[C@](C#Cc2ccccc2)(CCl)CS1,0

C7H13NO2

isomer,enthalpy above the lowest of these (kJ/mol)
CC(=O)O[C@@H]1C[C@@H]1N(C)C,9
CC(=O)O[C@@H]1C[C@H]1N(C)C,0